# Bond dissociation enthalpy by substituent, calculated (gas phase, 298.15 K, ±2 kJ/mol)

substituent: molecule, product, bond dissociation enthalpy (kJ/mol)
tert-butyl: CC(C)(C)c1ccccc1Br, CC(C)(C)c1ccc[c]c1Br + [H], 472.7
methylthio: CSc1ccccc1Br, CSc1ccc[c]c1Br + [H], 474.6
carbamoyl: NC(=O)c1ccccc1Br, NC(=O)c1ccc[c]c1Br + [H], 475.7
chloro: Clc1ccccc1Br, Clc1ccc[c]c1Br + [H], 476.1
ethynyl: C#Cc1ccccc1Br, C#Cc1ccc[c]c1Br + [H], 476.9
acetoxy: CC(=O)Oc1ccccc1Br, CC(=O)Oc1ccc[c]c1Br + [H], 477.0
fluoro: Fc1ccccc1Br, Fc1ccc[c]c1Br + [H], 477.3
nitro: O=[N+]([O-])c1ccccc1Br, O=[N+]([O-])c1ccc[c]c1Br + [H], 478.3